Reaction thermochemistry, calculated (isolated molecules, 298.15 K, machine-learned potential, ±0.03 eV)

{"reaction": "CC(=O)OC1CCCC(Br)N1 + C ⇌ CC + O=COC1CCCC(Br)N1", "heat_of_reaction_ev": 0.605, "gibbs_energy_of_reaction_ev": 0.568}
{"reaction": "CC(=O)OC1CCCC(Br)N1 + Cl ⇌ CC(=O)OC1CCCC(Cl)N1 + Br", "heat_of_reaction_ev": 0.273, "gibbs_energy_of_reaction_ev": 0.243}
{"reaction": "CC(=O)OC1CCCC(C#N)N1 + O ⇌ CC(=O)OC1CCCC(C(N)=O)N1", "heat_of_reaction_ev": -0.975, "gibbs_energy_of_reaction_ev": -0.471}
{"reaction": "CC(=O)OC1CCCC(C#N)N1 + C ⇌ CC + N#CC1CCCC(OC=O)N1", "heat_of_reaction_ev": 0.657, "gibbs_energy_of_reaction_ev": 0.644}
{"reaction": "CC(=O)OC1CCCC(C(C)(C)C)N1 + ClCl ⇌ CC(C)(C)C1CCCC(OC(=O)CCl)N1 + Cl", "heat_of_reaction_ev": -0.786, "gibbs_energy_of_reaction_ev": -0.743}
{"reaction": "CC(=O)OC1CCCC(C(C)(C)C)N1 + ClCl ⇌ CC(=O)OC1NC(C(C)(C)C)CCC1Cl + Cl", "heat_of_reaction_ev": -1.296, "gibbs_energy_of_reaction_ev": -1.268}
{"reaction": "CC(=O)OC1CCCC(C(C)=O)N1 + O ⇌ CC(=O)C1CCCC(O)N1 + CC(=O)O", "heat_of_reaction_ev": 0.182, "gibbs_energy_of_reaction_ev": 0.121}
{"reaction": "CC(=O)OC1CCCC(C(C)C)N1 + ClCl ⇌ CC(=O)OC1(Cl)CCCC(C(C)C)N1 + Cl", "heat_of_reaction_ev": -1.271, "gibbs_energy_of_reaction_ev": -1.225}
{"reaction": "CC(=O)OC1CCCC(C(C)C)N1 + C ⇌ CC + CCC1CCCC(OC(C)=O)N1", "heat_of_reaction_ev": 0.225, "gibbs_energy_of_reaction_ev": 0.200}
{"reaction": "CC(=O)OC1CCCC(C)N1 + ClCl ⇌ CC(=O)OC1CCC(Cl)C(C)N1 + Cl", "heat_of_reaction_ev": -1.168, "gibbs_energy_of_reaction_ev": -1.150}
{"reaction": "CC(=O)OC1CCCC(C)N1 + O ⇌ CC(=O)O + CC1CCCC(O)N1", "heat_of_reaction_ev": 0.223, "gibbs_energy_of_reaction_ev": 0.161}
{"reaction": "CC(=O)OC1CCCC(CN)N1 + C ⇌ CC + NCC1CCCC(OC=O)N1", "heat_of_reaction_ev": 0.536, "gibbs_energy_of_reaction_ev": 0.532}
{"reaction": "CC(=O)OC1CCCC(CN)N1 + ClCl ⇌ NCC1CCCC(OC(=O)CCl)N1 + Cl", "heat_of_reaction_ev": -0.936, "gibbs_energy_of_reaction_ev": -0.886}
{"reaction": "CC(=O)OC1CCCC(Cc2ccccc2)N1 + O ⇌ CC(=O)O + OC1CCCC(Cc2ccccc2)N1", "heat_of_reaction_ev": 0.140, "gibbs_energy_of_reaction_ev": 0.060}
{"reaction": "CC(=O)OC1CCCC(Cc2ccccc2)N1 + ClCl ⇌ CC(=O)OC1CCC(Cl)C(Cc2ccccc2)N1 + Cl", "heat_of_reaction_ev": -1.270, "gibbs_energy_of_reaction_ev": -1.237}
{"reaction": "CC(=O)OC1CCCC(N(C)C)N1 + ClCl ⇌ CC(=O)OC1CCC(Cl)C(N(C)C)N1 + Cl", "heat_of_reaction_ev": -1.190, "gibbs_energy_of_reaction_ev": -1.176}
{"reaction": "CC(=O)OC1CCCC(N(C)C)N1 + O ⇌ CC(=O)O + CN(C)C1CCCC(O)N1", "heat_of_reaction_ev": 0.096, "gibbs_energy_of_reaction_ev": 0.035}
{"reaction": "CC(=O)OC1CCCC(N)N1 + ClCl ⇌ NC1CCCC(OC(=O)CCl)N1 + Cl", "heat_of_reaction_ev": -0.857, "gibbs_energy_of_reaction_ev": -0.809}
{"reaction": "CC(=O)OC1CCCC(N)N1 + C ⇌ CC + NC1CCCC(OC=O)N1", "heat_of_reaction_ev": 0.577, "gibbs_energy_of_reaction_ev": 0.567}
{"reaction": "CC(=O)OC1CCCC([N+](=O)[O-])N1 + 3 [H][H] ⇌ CC(=O)OC1CCCC(N)N1 + 2 O", "heat_of_reaction_ev": -4.571, "gibbs_energy_of_reaction_ev": -4.433}
{"reaction": "CC(=O)OC1CCCC([N+](=O)[O-])N1 + C ⇌ CC + O=COC1CCCC([N+](=O)[O-])N1", "heat_of_reaction_ev": 0.482, "gibbs_energy_of_reaction_ev": 0.467}
{"reaction": "CC(C)(C)C1CCCC(Br)N1 + N ⇌ CC(C)(C)C1CCCC(N)N1 + Br", "heat_of_reaction_ev": 0.333, "gibbs_energy_of_reaction_ev": 0.361}
{"reaction": "CC(C)(C)C1CCCC(Br)N1 ⇌ CC(C)(C)C1CCC=CN1 + Br", "heat_of_reaction_ev": 0.831, "gibbs_energy_of_reaction_ev": 0.353}